A relaxed molecule: calculated positions (Å); atoms in the order of the SMILES, hydrogens last

CO/C=C/C=C\c1ccc(C(F)(F)F)cc1

atom x y z
C1 3.443 1.896 1.163
O2 3.928 2.068 -0.157
C3 3.164 1.552 -1.138
C4 2.003 0.886 -1.009
C5 1.322 0.380 -2.184
C6 0.141 -0.265 -2.228
C7 -0.755 -0.542 -1.097
C8 -1.006 0.398 -0.089
C9 -1.862 0.105 0.961
C10 -2.489 -1.136 1.019
C11 -3.383 -1.441 2.181
F12 -4.246 -0.443 2.419
F13 -4.103 -2.551 1.993
F14 -2.682 -1.616 3.312
C15 -2.274 -2.074 0.017
C16 -1.419 -1.771 -1.034
H17 4.162 2.378 1.815
H18 2.465 2.365 1.277
H19 3.367 0.837 1.412
H20 3.603 1.742 -2.108
H21 1.582 0.690 -0.036
H22 1.849 0.507 -3.123
H23 -0.182 -0.655 -3.186
H24 -0.551 1.377 -0.150
H25 -2.055 0.842 1.728
H26 -2.772 -3.031 0.056
H27 -1.254 -2.500 -1.815

Double bonds: C3=C4, C5=C6
Aromatic bonds: C7:C8, C7:C16, C8:C9, C9:C10, C10:C15, C15:C16

Angles: C1–O2–C3 116°, O2–C3–C4 128°, C3–C4–C5 120°, C4–C5–C6 127°, C5–C6–C7 127°, C6–C7–C8 122°, C6–C7–C16 119°, C8–C7–C16 118°, C7–C8–C9 121°, C8–C9–C10 120°, C9–C10–C11 119°, C9–C10–C15 120°, C11–C10–C15 121°, C10–C11–F12 112°, C10–C11–F13 112°, C10–C11–F14 112°, F12–C11–F13 107°, F12–C11–F14 106°, F13–C11–F14 107°, C10–C15–C16 120°, C7–C16–C15 121°

C3=C4 E: O2 and C5 on opposite sides
C5=C6 Z: C4 and C7 on the same side